## Conformers of CCC[Si](C)(C)[C@]1(OCC)SC[C@](S)(OC(F)(F)F)C[C@H]1F (computed, isolated molecules, atoms numbered as in the SMILES, hydrogens last, machine-learned potential, ±0.1 kcal/mol)

conformer	shape	ΔE (kcal/mol)
1	C1-C2-C3-Si4 -66°; C2-C3-Si4-C5 -30°; C3-Si4-C7-O8 -34°; Si4-C7-O8-C9 -57°; C7-O8-C9-C10 -174°; Si4 on C7 equatorial; O8 on C7 axial; S14 on C13 equatorial; O15 on C13 axial; F22 on C21 equatorial	0.00
2	C1-C2-C3-Si4 63°; C2-C3-Si4-C5 42°; C3-Si4-C7-O8 87°; Si4-C7-O8-C9 -57°; C7-O8-C9-C10 -174°; Si4 on C7 equatorial; O8 on C7 axial; S14 on C13 equatorial; O15 on C13 axial; F22 on C21 equatorial	0.41
3	C1-C2-C3-Si4 -65°; C2-C3-Si4-C5 64°; C3-Si4-C7-O8 -155°; Si4-C7-O8-C9 -57°; C7-O8-C9-C10 -171°; Si4 on C7 equatorial; O8 on C7 axial; S14 on C13 equatorial; O15 on C13 axial; F22 on C21 equatorial	0.82
4	C1-C2-C3-Si4 -177°; C2-C3-Si4-C5 53°; C3-Si4-C7-O8 -150°; Si4-C7-O8-C9 -66°; C7-O8-C9-C10 177°	4.96
5	C1-C2-C3-Si4 -65°; C2-C3-Si4-C5 78°; C3-Si4-C7-O8 67°; Si4-C7-O8-C9 71°; C7-O8-C9-C10 -173°; Si4 on C7 equatorial; O8 on C7 axial; S14 on C13 equatorial; O15 on C13 axial; F22 on C21 equatorial	5.06